Tautomers, computed (gas phase, 298.15 K, from a machine-learned potential, ±1.9 kJ/mol)

tautomer A	tautomer B	ΔH (A to B) (kJ/mol)	ΔG (A to B) (kJ/mol)
CC(=O)NCC=CC=O	C=C(O)NCC=CC=O	103.2	107.2
CC(=O)NCC=CC=O	CC(O)=NCC=CC=O	51.6	53.2
CC(=O)NCC=CCc1ccccc1	CC(O)=NCC=CCc1ccccc1	54.2	56.5
CC(=O)NCC=CCc1ccccc1	C=C(O)NCC=CCc1ccccc1	108.3	112.4
CC(=O)NCC=CCl	C=C(O)NCC=CCl	103.4	107.7
CC(=O)NCC=CCl	CC(O)=NCC=CCl	52.5	54.8
CC(=O)NCC=CO	CC(=O)NCCC=O	-21.2	-25.6
CC(=O)NCC=CO	CC(O)=NCCC=O	36.4	34.5
CC(=O)NCC=CO	C=C(O)NCC=CO	115.4	116.2
CC(=O)NCC=CO	CC(O)=NCC=CO	63.1	60.6
CC(=O)NCC=CP(C)(C)=O	CC(O)=NCC=CP(C)(C)=O	42.2	45.4
CC(=O)NCC=CP(C)(C)=O	C=C(O)NCC=CP(C)(C)=O	115.3	112.5
CC(=O)NCC=CS(C)(=O)=O	C=C(O)NCC=CS(C)(=O)=O	102.8	106.9
CC(=O)NCC=CS(C)(=O)=O	CC(O)=NCC=CS(C)(=O)=O	52.2	53.7
CC(=O)NCC=C[N+](=O)[O-]	C=C(O)NCC=C=[N+]([O-])O	263.5	263.6
CC(=O)NCC=C[N+](=O)[O-]	CC(O)=NCC=C[N+](=O)[O-]	47.7	49.3
CC(=O)NCC=C[N+](=O)[O-]	C=C(O)NCC=C[N+](=O)[O-]	99.2	103.1
CC(=O)NCC=C[N+](=O)[O-]	CC(=O)NCC=C=[N+]([O-])O	159.2	155.8
CC(=O)OC=CCBr	C=C(O)OC=CCBr	107.6	109.8
CC(=O)OC=CCC#N	C=C(O)OC=CCC#N	108.1	110.3
CC(=O)OC=CCC(C)(C)C	C=C(O)OC=CCC(C)(C)C	107.4	109.7
CC(=O)OC=CCC1CC1	C=C(O)OC=CCC1CC1	106.8	109.9
CC(=O)OC=CCCC#N	C=C(O)OC=CCCC#N	110.4	109.9